## Electron affinities of radicals, computed (gas phase, 298.15 K, machine-learned potential, ±0.5 kcal/mol)

| radical | anion | electron affinity (kcal/mol) |
| --- | --- | --- |
| [CH2]C(=O)c1nccc(CC)n1 | [CH2-]C(=O)c1nccc(CC)n1 | 45.2 |
| CC(C)c1nccc([CH]C#N)n1 | CC(C)c1nccc([CH-]C#N)n1 | 63.5 |
| CCc1ccnc(B([O])O)n1 | CCc1ccnc(B([O-])O)n1 | 70.3 |
| CCc1ccnc(C([O])=O)n1 | CCc1ccnc(C(=O)[O-])n1 | 82.5 |